**Geometry and vibrations of Fc1ccc(Br)o1, C4H2BrFO (calculated, isolated molecules, Å, at the energy minimum)**

Harmonic vibrations (cm^-1): 165, 205, 303, 362, 480, 598, 649, 682, 780, 836, 937, 1004, 1023, 1150, 1233, 1294, 1392, 1574, 1686, 3278, 3292
Zero-point energy: 1.421 eV
Entropy at 298.15 K (vibrations below 60 cm^-1 counted as 60): 333.7 J/(mol K)
Rotational constants (GHz): 6.022, 0.894, 0.779

9
Fc1ccc(Br)o1
O -0.06 1.34 0.01
C -0.62 -0.79 0.48
H 1.07 -1.64 -0.77
F -1.83 1.13 1.35
C -0.90 0.52 0.66
C 0.53 -0.79 -0.38
C 0.82 0.51 -0.63
Br 2.14 1.33 -1.63
H -1.15 -1.62 0.90